**Computed bonds broken and formed (gas phase, 298.15 K, bond dissociation enthalpies in kcal/mol, ±0.5 kcal/mol)**

c1nnnc2c1SCC2 + chloromethane, CCl -> methane, C + ClC1Cc2nnncc2S1
Broken: H-C in c1nnnc2c1SCC2 91.9, C-Cl in chloromethane, CCl 83.6
Formed: H-C in methane, C 104.7, C-Cl in ClC1Cc2nnncc2S1 74.2
ΔH = 175.5 - 178.9 = -3.4 kcal/mol

c1nnnc2onnc12 + hydrogen chloride, Cl -> Clc1nnnc2onnc12 + hydrogen, [H][H]
Broken: C-H in c1nnnc2onnc12 109.0, Cl-H in hydrogen chloride, Cl 103.0
Formed: C-Cl in Clc1nnnc2onnc12 91.1, H-H in hydrogen, [H][H] 104.1
ΔH = 212.0 - 195.2 = 16.8 kcal/mol